A relaxed molecule, calculated positions (Å). Atoms in no particular order

{"atoms": ["H", "C", "H", "C", "H", "Si", "F", "S", "H", "N", "C", "H", "C", "C", "H", "N", "H", "H", "H", "H", "H", "H", "H"],
 "positions": [[-0.663, 2.637, -0.593], [2.252, -0.07, -1.069], [2.776, 0.192, -0.149], [-0.493, -1.452, 0.788], [-1.334, -2.651, 2.166], [0.479, 0.469, -0.997], [-2.343, 0.11, 2.721], [-0.07, -2.72, -0.2], [2.331, -1.145, -1.216], [-0.303, -0.154, 0.469], [-0.469, 0.016, -2.525], [-0.408, -1.051, -2.727], [0.371, 2.311, -0.715], [-1.267, -0.734, 3.015], [2.758, 0.431, -1.896], [-1.066, -1.696, 2.009], [-0.4, -0.084, 3.121], [0.933, 2.619, 0.169], [0.783, 2.847, -1.571], [-1.493, -1.233, 3.951], [-0.066, 0.559, -3.383], [-0.785, 0.515, 1.055], [-1.521, 0.285, -2.423]]}

Bonds of each atom but hydrogen, with their lengths:
C2: H3 1.091, Si6 1.855, H9 1.088, H15 1.091
C4: S8 1.662, N10 1.350, N16 1.371
Si6: C2 1.855, N10 1.774, C11 1.854, C13 1.867
F7: C14 1.399
S8: C4 1.662
N10: C4 1.350, Si6 1.774, H22 1.012
C11: Si6 1.854, H12 1.088, H21 1.092, H23 1.091
C13: H1 1.091, Si6 1.867, H18 1.092, H19 1.091
C14: F7 1.399, N16 1.406, H17 1.089, H20 1.085
N16: C4 1.371, H5 1.004, C14 1.406

Double bond: C4=S8

SMILES: C[Si](C)(C)NC(=S)NCF

Atoms in the order of the SMILES: C13, Si6, C2, C11, N10, C4, S8, N16, C14, F7